## Isomers (calculated, isolated molecules, 298.15 K)

### C11H16O (±0.01 eV)

isomer: ΔH relative to the lowest isomer listed (eV)
- C=CC[C@@H](C=C)C[C@H](C=C)C=O: 0.028
- C=CC[C@@H](C=C)C[C@@H](C=C)C=O: 0.000

### C5H8O3 (±0.008 eV)

- COC[C@@H]1O[C@@H]1C=O: 0.067
- COC[C@@H]1O[C@H]1C=O: 0.000

### C16H24O2 (±0.03 eV)

- O=C(O[C@@H]1CC[C@@H]2[C@@H]3CCC[C@@H]3[C@@H]2C1)C1CCC1: 1.944
- CC(=O)OC[C@@H](CCCc1ccccc1)C(C)C: 0.316
- CC(=O)OCC[C@@H](Cc1ccccc1)CC(C)C: 0.308
- C[C@@H](CC(C)(C)C)OC(=O)CCc1ccccc1: 0.119
- C[C@@H](CCc1ccccc1)OC(=O)CC(C)(C)C: 0.053
- CC(C)(C)COC(=O)c1cccc(C(C)(C)C)c1: 0.000

### C11H13NO2 (±0.01 eV)

- C=CC/C(=N/O)c1ccc(OC)cc1: 0.101
- C=CC/C(=N\O)c1ccc(OC)cc1: 0.000